**Computed tautomers (gas phase, 298.15 K, ±0.02 eV)**

| tautomer A | tautomer B | ΔH (A to B) (eV) | ΔG (A to B) (eV) |
| --- | --- | --- | --- |
| O=C(O)CS(=O)(=O)NCCl | O=S(=O)(C=C(O)O)NCCl | 0.680 | 0.693 |